## Vibrations (calculated, gas phase, harmonic)

### C[Si](C)(C)[C@@H](Br)c1cccc([C@@H](N)O[C@]23CCC[C@@H]2CC3)c1S, C18H28BrNOSSi

Vibrational wavenumbers, cm⁻¹: 18, 21, 33, 44, 55, 65, 90, 105, 110, 130, 144, 148, 153, 169, 171, 176, 178, 193, 199, 216, 228, 246, 255, 264, 289, 297, 337, 341, 381, 397, 422, 455, 476, 493, 500, 512, 569, 596, 602, 626, 630, 646, 665, 684, 694, 706, 708, 738, 751, 754, 768, 777, 793, 803, 812, 826, 845, 864, 866, 868, 880, 894, 898, 906, 922, 942, 944, 988, 996, 997, 1018, 1036, 1054, 1066, 1087, 1112, 1130, 1133, 1140, 1155, 1182, 1188, 1190, 1201, 1214, 1228, 1239, 1239, 1258, 1265, 1269, 1278, 1286, 1288, 1292, 1295, 1311, 1316, 1322, 1339, 1396, 1415, 1428, 1455, 1457, 1459, 1462, 1467, 1468, 1476, 1478, 1487, 1497, 1498, 1505, 1517, 1619, 1630, 1653, 2618, 3022, 3025, 3029, 3030, 3033, 3063, 3069, 3071, 3080, 3090, 3094, 3103, 3107, 3109, 3111, 3114, 3117, 3122, 3123, 3136, 3139, 3155, 3186, 3201, 3221, 3499, 3592
Zero-point energy: 11.594 eV
Entropy at 298.15 K (vibrations below 60 cm^-1 counted as 60): 720.1 J/(mol K)
Rotational constants (GHz): 0.400, 0.087, 0.083

### C[Si](C)(C)/C(C#C[N+](=O)[O-])=C/c1ccc(/C=N/c2cscn2)cn1, C16H16N4O2SSi

Vibrational wavenumbers, cm⁻¹: 12, 18, 22, 23, 27, 41, 45, 60, 80, 90, 117, 126, 144, 148, 156, 168, 177, 185, 199, 203, 227, 246, 254, 272, 298, 313, 354, 381, 437, 444, 495, 507, 527, 543, 558, 592, 606, 631, 640, 654, 683, 699, 705, 709, 733, 736, 752, 769, 771, 778, 792, 824, 840, 857, 865, 866, 869, 874, 891, 897, 939, 948, 958, 965, 1006, 1019, 1040, 1130, 1142, 1157, 1226, 1259, 1274, 1291, 1291, 1298, 1307, 1315, 1333, 1350, 1377, 1392, 1418, 1456, 1460, 1461, 1468, 1470, 1476, 1478, 1511, 1549, 1559, 1599, 1617, 1639, 1657, 2260, 3029, 3029, 3030, 3091, 3111, 3112, 3114, 3117, 3118, 3118, 3158, 3174, 3209, 3229, 3236, 3270
Zero-point energy: 7.946 eV
Entropy at 298.15 K (vibrations below 60 cm^-1 counted as 60): 724.9 J/(mol K)
Rotational constants (GHz): 0.387, 0.066, 0.057

### C[Si](C)(C)/C(C#C[N+](=O)[O-])=C/c1ccc(/C=N\c2cscn2)cn1, C16H16N4O2SSi

Vibrational wavenumbers, cm⁻¹: 16, 21, 24, 28, 40, 45, 54, 62, 74, 102, 120, 133, 152, 165, 167, 176, 178, 183, 186, 205, 228, 249, 259, 269, 284, 334, 357, 415, 449, 464, 489, 507, 543, 549, 575, 588, 604, 634, 645, 662, 683, 693, 705, 710, 719, 738, 748, 766, 771, 775, 791, 827, 842, 846, 856, 867, 868, 873, 878, 894, 912, 940, 949, 958, 983, 989, 1041, 1132, 1141, 1150, 1230, 1248, 1253, 1273, 1289, 1291, 1298, 1329, 1337, 1354, 1392, 1401, 1431, 1456, 1460, 1461, 1462, 1468, 1470, 1478, 1515, 1538, 1554, 1586, 1633, 1636, 1679, 2240, 3029, 3030, 3030, 3107, 3111, 3113, 3114, 3116, 3118, 3119, 3166, 3179, 3179, 3198, 3239, 3267
Zero-point energy: 7.944 eV
Entropy at 298.15 K (vibrations below 60 cm^-1 counted as 60): 716.6 J/(mol K)
Rotational constants (GHz): 0.316, 0.128, 0.097

### C[Si](C)(C)/C(C#C[N+](=O)[O-])=C\c1ccc(/C=N/c2cscn2)cn1, C16H16N4O2SSi

Vibrational wavenumbers, cm⁻¹: 13, 16, 19, 25, 36, 48, 51, 67, 78, 91, 105, 108, 131, 137, 154, 167, 183, 196, 204, 213, 230, 238, 242, 302, 304, 327, 336, 404, 435, 441, 499, 507, 523, 550, 552, 591, 603, 616, 649, 664, 682, 687, 696, 699, 709, 737, 752, 756, 772, 780, 784, 841, 850, 859, 860, 863, 870, 870, 891, 897, 936, 938, 953, 965, 1003, 1015, 1044, 1139, 1154, 1165, 1243, 1254, 1271, 1281, 1283, 1298, 1298, 1330, 1334, 1366, 1372, 1379, 1411, 1453, 1459, 1463, 1464, 1473, 1477, 1482, 1526, 1550, 1557, 1576, 1624, 1638, 1656, 2269, 3027, 3031, 3031, 3092, 3102, 3103, 3107, 3118, 3144, 3148, 3152, 3153, 3194, 3212, 3230, 3270
Zero-point energy: 7.943 eV
Entropy at 298.15 K (vibrations below 60 cm^-1 counted as 60): 725.2 J/(mol K)
Rotational constants (GHz): 0.611, 0.057, 0.053

### C[Si](C)(C)[C@@H](C(=O)c1ccccc1)n1nnnc1C(F)F, C13H16F2N4OSi

Vibrational wavenumbers, cm⁻¹: 19, 33, 37, 44, 49, 79, 83, 103, 132, 137, 144, 148, 158, 168, 186, 191, 216, 218, 235, 253, 275, 319, 351, 408, 411, 415, 463, 485, 592, 608, 624, 653, 661, 691, 699, 704, 707, 726, 730, 762, 762, 773, 796, 825, 836, 861, 867, 874, 882, 901, 948, 995, 1008, 1014, 1016, 1020, 1050, 1074, 1091, 1105, 1113, 1136, 1176, 1186, 1202, 1266, 1284, 1292, 1295, 1301, 1310, 1329, 1351, 1372, 1376, 1396, 1452, 1457, 1461, 1464, 1471, 1478, 1482, 1515, 1530, 1584, 1628, 1648, 1744, 3027, 3031, 3032, 3099, 3106, 3108, 3110, 3121, 3135, 3139, 3147, 3185, 3192, 3199, 3207, 3213
Zero-point energy: 7.623 eV
Entropy at 298.15 K (vibrations below 60 cm^-1 counted as 60): 646.4 J/(mol K)
Rotational constants (GHz): 0.399, 0.244, 0.193

### C[Si](C)(C)[C@@H](C[C@@H](Cl)[C@@H]1CO[C@H]1Cl)c1nn[nH]n1, C10H18Cl2N4OSi

Vibrational wavenumbers, cm⁻¹: 12, 18, 31, 41, 52, 71, 73, 82, 126, 137, 143, 156, 157, 176, 194, 197, 208, 233, 239, 257, 285, 330, 350, 381, 396, 492, 518, 595, 616, 648, 680, 682, 704, 709, 733, 746, 755, 776, 789, 817, 862, 866, 871, 882, 908, 946, 968, 1005, 1027, 1040, 1050, 1072, 1097, 1120, 1138, 1152, 1158, 1180, 1187, 1194, 1210, 1249, 1264, 1287, 1292, 1294, 1299, 1300, 1318, 1351, 1353, 1360, 1389, 1420, 1456, 1457, 1459, 1466, 1470, 1474, 1476, 1484, 1526, 1532, 3028, 3028, 3030, 3039, 3051, 3071, 3082, 3095, 3109, 3109, 3110, 3112, 3114, 3115, 3119, 3119, 3135, 3659
Zero-point energy: 7.726 eV
Entropy at 298.15 K (vibrations below 60 cm^-1 counted as 60): 640.9 J/(mol K)
Rotational constants (GHz): 0.395, 0.195, 0.186